Conformers (computed, gas phase, atoms numbered as in the SMILES, hydrogens last, ±0.4 kJ/mol):

CC[C@H]1NCCCC[C@H](O)[C@H]1NO:

conformer: shape | energy above the lowest (kJ/mol)
1: C1-C2-C3-N4 -180°; C8-C9-O10-H30 156°; C9-C11-N12-O13 -52°; C11-N12-O13-H33 -126° | 0.0
2: C1-C2-C3-N4 70°; C8-C9-O10-H30 82°; C9-C11-N12-O13 51°; C11-N12-O13-H33 48°; hydrogen bond O13-H···N4 1.98 Å | 2.0
3: C1-C2-C3-N4 -63°; C8-C9-O10-H30 -90°; C9-C11-N12-O13 -176°; C11-N12-O13-H33 127° | 5.4
4: C1-C2-C3-N4 142°; C8-C9-O10-H30 177°; C9-C11-N12-O13 48°; C11-N12-O13-H33 120°; hydrogen bond O10-H···O13 1.91 Å | 7.4
5: C1-C2-C3-N4 62°; C8-C9-O10-H30 -33°; C9-C11-N12-O13 48°; C11-N12-O13-H33 -59°; hydrogen bond O13-H···O10 1.85 Å | 10.7

CC[C@H]1NCCCC[C@H](O)[C@@H]1NO:

1: C1-C2-C3-N4 56°; C8-C9-O10-H30 -71°; C9-C11-N12-O13 -81°; C11-N12-O13-H33 97°; hydrogen bond O10-H···N4 2.15 Å | 0.0
2: C1-C2-C3-N4 70°; C8-C9-O10-H30 178°; C9-C11-N12-O13 -54°; C11-N12-O13-H33 -123°; hydrogen bond O10-H···O13 1.98 Å | 1.8
3: C1-C2-C3-N4 59°; C8-C9-O10-H30 -51°; C9-C11-N12-O13 -51°; C11-N12-O13-H33 -131° | 3.0
4: C1-C2-C3-N4 152°; C8-C9-O10-H30 -107°; C9-C11-N12-O13 -83°; C11-N12-O13-H33 119° | 3.8
5: C1-C2-C3-N4 61°; C8-C9-O10-H30 52°; C9-C11-N12-O13 -68°; C11-N12-O13-H33 -127°; hydrogen bond N12-H···O10 2.15 Å | 4.3

CC[C@H]1NCN[C@H](B(O)O)[C@@H]1O[C@H](C)C(F)F:

1: C1-C2-C3-N4 -58°; N6-C7-B8-O9 -163°; C7-B8-O9-H29 5°; C7-B8-O10-H30 177°; C7-C11-O12-C13 116°; C2 on C3 equatorial; B8 on C7 axial; O12 on C11 equatorial; hydrogen bond O9-H···O12 1.89 Å | 0.0
2: C1-C2-C3-N4 165°; N6-C7-B8-O9 -6°; C7-B8-O9-H29 -179°; C7-B8-O10-H30 179°; C7-C11-O12-C13 159°; C2 on C3 axial; B8 on C7 equatorial; O12 on C11 axial | 5.9
3: C1-C2-C3-N4 164°; N6-C7-B8-O9 -12°; C7-B8-O9-H29 -179°; C7-B8-O10-H30 -6°; C7-C11-O12-C13 125°; C2 on C3 axial; B8 on C7 equatorial; O12 on C11 axial | 7.9
4: C1-C2-C3-N4 64°; N6-C7-B8-O9 -58°; C7-B8-O9-H29 179°; C7-B8-O10-H30 -179°; C7-C11-O12-C13 115°; C2 on C3 equatorial; B8 on C7 axial; O12 on C11 equatorial | 21.3

CC[C@H]1NCN[C@H](B(O)O)[C@@H]1O[C@@H](C)C(F)F:

1: C1-C2-C3-N4 63°; N6-C7-B8-O9 24°; C7-B8-O9-H29 176°; C7-B8-O10-H30 3°; C7-C11-O12-C13 125°; C2 on C3 equatorial; B8 on C7 axial; O12 on C11 equatorial; hydrogen bond O10-H···O12 1.91 Å | 0.0
2: C1-C2-C3-N4 62°; N6-C7-B8-O9 -155°; C7-B8-O9-H29 4°; C7-B8-O10-H30 177°; C7-C11-O12-C13 101°; C2 on C3 equatorial; B8 on C7 axial; O12 on C11 equatorial; hydrogen bond O9-H···O12 1.89 Å | 7.9
3: C1-C2-C3-N4 63°; N6-C7-B8-O9 -173°; C7-B8-O9-H29 -179°; C7-B8-O10-H30 0°; C7-C11-O12-C13 146°; hydrogen bond O10-H···N6 2.22 Å | 12.2
4: C1-C2-C3-N4 165°; N6-C7-B8-O9 163°; C7-B8-O9-H29 -7°; C7-B8-O10-H30 -4°; C7-C11-O12-C13 121°; C2 on C3 axial; B8 on C7 equatorial; O12 on C11 axial; hydrogen bond O10-H···N6 2.23 Å | 39.4

CC[C@H]1Nc2onnc2[C@H]([C@@H](C)c2ccnnn2)C[C@H]1OC:

1: C1-C2-C3-N4 65°; C9-C10-C11-C12 63°; C10-C11-C13-C14 -73°; C19-C20-O21-C22 -143° | 0.0
2: C1-C2-C3-N4 64°; C9-C10-C11-C12 67°; C10-C11-C13-C14 131°; C19-C20-O21-C22 -81° | 1.9
3: C1-C2-C3-N4 177°; C9-C10-C11-C12 178°; C10-C11-C13-C14 82°; C19-C20-O21-C22 -79° | 4.0
4: C1-C2-C3-N4 61°; C9-C10-C11-C12 -53°; C10-C11-C13-C14 -114°; C19-C20-O21-C22 -68° | 5.5
5: C1-C2-C3-N4 176°; C9-C10-C11-C12 65°; C10-C11-C13-C14 -74°; C19-C20-O21-C22 -144° | 7.2